Bond dissociation enthalpy by substituent (computed, gas phase, 298.15 K, machine-learned potential, ±2 kJ/mol)

substituent,molecule,product,bond dissociation enthalpy (kJ/mol)
trifluoromethyl,COCCSCC(F)(F)F,[CH2]COC + FC(F)(F)C[S],319
oxiranyl,COCCSCC1CO1,[CH2]COC + [S]CC1CO1,311
2-hydroxyethyl,COCCSCCCO,[CH2]COC + OCCC[S],316
H,COCCSC,[CH2]COC + C[S],307
methyl,CCSCCOC,CC[S] + [CH2]COC,309
methoxymethyl,COCCSCCOC,[CH2]COC + COCC[S],306
2-furyl,COCCSCc1ccco1,[CH2]COC + [S]Cc1ccco1,318
propynyl,CC#CCSCCOC,CC#CC[S] + [CH2]COC,317